## Car of single atoms of Al and O, Al12O13, computed

Start (Å):
O (-5.82, 0.02, 0.02); O (-2.44, -0.12, -0.14); Al (-0.68, 0.05, -0.04); O (1.11, 0.07, 0.02); Al (2.77, 0.01, 0.05); O (4.53, 0.02, 0.03); Al (5.89, 0.30, 0.07); O (5.82, 2.01, -0.02); Al (4.37, 2.43, -0.07); O (2.91, 2.53, -0.07); Al (2.00, 3.98, 0.01); O (0.65, 4.76, 0.02); Al (-1.03, 4.79, -0.01); O (-2.46, 4.26, -0.04); Al (-3.22, 2.76, -0.12); O (-4.76, 2.32, 0.03); Al (-5.86, 1.70, 0.01); O (-1.94, -1.88, 0.04); Al (-5.10, -1.80, -0.06); O (-4.32, -3.13, 0.13); Al (-2.61, -3.22, -0.09); O (5.19, -1.65, -0.06); Al (1.84, -1.80, -0.14); O (2.64, -3.23, 0.00); Al (4.36, -3.15, -0.00)

Relaxed: Al12O13
Energy released: 3549 kJ/mol, ±2%

Relaxed positions (Å):
O (-5.25, -0.42, 0.47); O (-2.40, 0.42, -0.30); Al (-1.03, -0.51, 0.40); O (0.12, 0.54, 1.07); Al (1.67, 0.63, 0.37); O (3.23, 0.81, 1.26); Al (4.59, -0.03, 0.50); O (5.16, 1.39, -0.24); Al (3.77, 2.31, 0.23); O (2.07, 2.13, -0.53); Al (2.01, 3.88, -0.33); O (0.67, 4.76, -0.76); Al (-0.96, 4.62, -1.25); O (-1.77, 3.17, -1.02); Al (-2.96, 2.07, -0.61); O (-4.58, 2.16, -0.33); Al (-6.01, 1.18, 0.11); O (-0.24, -1.94, -0.35); Al (-3.62, -0.67, 0.45); O (-2.30, -1.66, 1.03); Al (-1.50, -3.25, 0.33); O (4.88, -1.67, 0.44); Al (1.50, -1.75, -0.57); O (2.57, -3.05, -0.65); Al (4.19, -3.12, -0.13)


## Table of single atoms of S, S22

Start (Å):
S -3.86 -2.62 -0.06
S -2.03 -2.54 0.09
S -0.09 -2.54 -0.02
S 1.51 -2.66 0.04
S 3.59 -2.61 0.05
S 3.85 -1.12 -0.00
S 3.89 0.64 -0.05
S 3.82 2.52 0.09
S 1.93 2.54 -0.09
S 0.15 2.52 0.01
S -1.61 2.50 -0.10
S -3.50 2.43 -0.02
S -3.79 1.08 -0.13
S -3.90 -0.74 -0.03
S -3.77 -2.63 -1.89
S -3.87 -2.62 -3.75
S -3.83 2.67 -1.92
S -3.84 2.62 -3.91
S 3.81 -2.57 -1.86
S 3.87 -2.46 -3.88
S 3.85 2.48 -1.86
S 3.81 2.53 -3.89

Relaxed: S11, S8 and S3
Energy released: 1289 kcal/mol, ±2%

Relaxed positions (Å):
S (-3.16, -3.59, -0.30); S (-2.25, -3.98, -1.94); S (0.55, -1.78, -3.44); S (0.76, -2.29, -1.61); S (2.28, -1.48, 2.73); S (2.57, 0.42, 2.75); S (4.06, 0.83, 1.30); S (3.86, 2.84, 1.11); S (2.19, 3.24, -0.01); S (-0.73, 2.20, 2.09); S (-0.67, 1.01, 0.57); S (-2.65, 0.99, -0.17); S (-2.43, -0.29, -1.73); S (-2.21, -2.56, 1.01); S (-2.95, -1.72, -4.84); S (-4.04, -0.25, -5.41); S (-1.80, 0.87, -3.33); S (-3.46, 1.51, -4.23); S (2.30, -1.01, -0.71); S (3.11, -0.13, -2.31); S (2.78, 3.12, -1.98); S (1.88, 1.46, -2.75)

Heated to 2200 K, 1.5 ps at each temperature: S6, 2 S3 and 5 S2